Computed geometry (isolated molecules, Å, at the energy minimum):

O=C(O)C[C@H]1CCC=C[C@@H]1Cl, C8H11ClO2:

22
O=C(O)C[C@H]1CCC=C[C@@H]1Cl C8H11ClO2
C 0.076 -1.395 1.683
H -0.381 -1.523 2.665
H -0.464 -3.486 1.157
H -1.700 -0.506 -1.302
Cl -0.027 -1.094 -2.808
O 2.011 2.137 0.279
C -0.245 -0.016 1.124
H 0.276 0.754 1.692
C 1.019 2.441 -0.331
C 0.151 0.079 -0.348
H 1.195 -0.224 -0.446
H 1.154 -1.495 1.833
C -0.403 -2.478 0.764
C -0.767 -2.259 -0.501
H -0.996 1.890 -0.685
H -1.320 0.175 1.216
H 1.424 4.260 -0.254
C -0.001 1.490 -0.890
C -0.698 -0.907 -1.140
H -1.132 -3.068 -1.119
H 0.121 1.502 -1.975
O 0.707 3.723 -0.613

Rotational constants (GHz): 1.305, 0.662, 0.480

CC(C)[C@H]1C[C@H](Cl)C(=O)O1, C7H11ClO2:

21
CC(C)[C@H]1C[C@H](Cl)C(=O)O1 C7H11ClO2
C -0.305 -0.957 0.674
H 1.617 -1.903 1.015
C -0.547 1.390 -0.357
H -1.738 -1.771 -0.728
C 0.607 -2.176 0.723
H -0.325 -0.487 1.662
C 0.225 0.074 -0.300
H -1.394 1.367 -1.036
C 1.783 1.773 -0.152
Cl 0.750 2.385 -2.544
O 1.559 0.466 0.103
C -1.724 -1.354 0.280
C 0.525 2.373 -0.770
H -0.895 1.648 0.646
O 2.810 2.328 0.096
H 0.653 -2.654 -0.258
H -2.102 -2.117 0.959
H -2.412 -0.510 0.308
H 0.381 3.400 -0.458
H 0.307 -0.366 -1.299
H 0.225 -2.908 1.433

Rotational constants (GHz): 1.885, 0.742, 0.608

C=C[C@H](CO)C[C@H](C=C)[S@](C)=O, C9H16O2S:

28
C=C[C@H](CO)C[C@H](C=C)[S@](C)=O C9H16O2S
S 0.125 2.634 1.203
H -1.441 0.034 0.260
H -0.691 1.110 -0.915
H -1.887 3.470 2.071
H -1.879 -1.669 -1.395
O 0.067 3.309 -0.117
C 0.567 0.114 2.145
H 0.315 -1.702 -0.241
C 1.331 -0.535 -1.692
H 1.462 0.944 0.416
C -0.186 -0.922 2.514
H -1.190 -0.653 -2.666
C -1.573 2.476 1.764
H 0.327 -2.470 -2.927
H 1.279 0.369 -2.294
H -0.956 -1.334 1.877
C 2.451 -1.260 -1.692
H 1.331 0.473 2.826
H 3.311 -0.968 -2.277
C -0.488 0.309 -0.197
H -1.621 1.787 2.605
H -0.037 -1.395 3.474
C -0.959 -1.430 -1.928
O -0.548 -2.625 -2.559
H -2.187 2.135 0.934
C 0.084 -0.898 -0.944
C 0.461 0.858 0.852
H 2.532 -2.160 -1.096

Rotational constants (GHz): 1.177, 0.448, 0.421

C=C[C@H](CO)C[C@H](C=C)[S@@](C)=O, C9H16O2S:

28
C=C[C@H](CO)C[C@H](C=C)[S@@](C)=O C9H16O2S
H -1.455 -1.976 1.515
H -0.248 3.324 1.525
H -1.618 2.421 0.669
C -0.572 2.687 0.714
C -1.495 1.145 -1.627
H -1.989 2.116 -1.686
H 2.689 -1.357 0.263
C 0.798 0.059 -1.298
H 0.523 -0.564 -2.152
O -2.161 0.395 -0.629
S -0.086 -2.364 -0.378
H -1.195 -3.715 1.193
H -0.157 -0.216 0.635
C 2.024 -0.498 2.056
H 1.860 0.291 -1.400
C -0.722 -2.738 1.253
H 1.218 -0.017 2.595
H 0.362 1.894 -2.262
O -1.289 -2.140 -1.241
C 0.597 -0.712 0.022
C 0.303 2.245 -0.189
H -2.050 -0.543 -0.857
H 2.964 -0.630 2.570
H 0.100 -2.756 1.965
C 1.863 -0.894 0.793
C -0.006 1.369 -1.372
H -1.607 0.657 -2.599
H 1.349 2.518 -0.078

Rotational constants (GHz): 1.010, 0.697, 0.523

NC[C@]1(C=O)CCO[C@](N)(F)N1, C6H12FN3O2:

24
NC[C@]1(C=O)CCO[C@](N)(F)N1 C6H12FN3O2
H 1.098 -2.495 0.074
H -0.625 -3.115 -1.771
O -1.457 1.552 0.623
H -1.401 0.907 2.526
C -0.740 1.602 -0.569
H 2.282 0.446 -0.811
C 0.563 -1.880 -0.654
H -1.196 -2.869 -0.270
F -1.665 2.051 -1.480
H -1.252 -1.091 1.145
C 0.408 -0.469 -0.063
H 0.046 3.375 -0.064
C -0.729 0.910 1.673
H -1.063 -0.189 -1.417
C -0.344 -0.498 1.264
N -0.273 0.343 -1.068
N -0.734 -2.420 -1.047
H 0.158 1.494 1.921
H 1.180 -1.804 -1.551
H 0.817 2.615 -1.319
C 1.830 0.044 0.112
H 0.282 -0.949 2.034
O 2.454 -0.046 1.140
N 0.359 2.486 -0.429

Rotational constants (GHz): 1.240, 0.842, 0.700

O=C[C@H]1CCCC[C@H]1O, C7H12O2:

21
O=C[C@H]1CCCC[C@H]1O C7H12O2
H 0.988 1.081 1.101
H 2.157 0.981 -0.214
C -1.203 0.083 -0.314
C 1.241 0.542 0.187
H 0.821 2.659 -1.590
O -1.661 0.730 0.864
C 0.095 0.716 -0.818
H 0.306 -2.622 1.229
H -0.752 -1.920 -0.896
H 0.389 0.217 -1.751
H -1.912 -1.787 0.422
O -1.072 2.817 -0.949
C 0.156 -1.561 1.027
C -0.982 -1.380 0.027
H 2.246 -1.049 1.238
H 1.764 -1.458 -0.400
C 1.445 -0.935 0.507
H -1.962 0.168 -1.098
H -0.122 -1.087 1.970
C -0.068 2.171 -1.150
H -1.874 1.632 0.607

Rotational constants (GHz): 2.801, 1.354, 1.070